Proton affinities of NCC1CCC1[SiH3] (computed, isolated molecules, 298.15 K, ±1.8 kJ/mol)

ion formed	atom	proton affinity (kJ/mol)
[NH3+]CC1CCC1[SiH3]	N	927